Isomers of C12H22N2 (computed, isolated molecules, 298.15 K, ±1 kJ/mol)

{"isomer": "C1CC[C@H]2C[C@H]3CCN[C@@H]3C[C@@H]2NC1", "delta_h_relative_to_the_lowest_isomer_listed_kj_per_mol": 0.0}
{"isomer": "C1CC[C@H]2C[C@H]3CCN[C@H]3C[C@H]2NC1", "delta_h_relative_to_the_lowest_isomer_listed_kj_per_mol": 2.7}
{"isomer": "C1CC[C@H]2C[C@H]3CCN[C@@H]3C[C@H]2NC1", "delta_h_relative_to_the_lowest_isomer_listed_kj_per_mol": 2.9}
{"isomer": "C1CC[C@H]2C[C@@H]3CCN[C@H]3C[C@H]2NC1", "delta_h_relative_to_the_lowest_isomer_listed_kj_per_mol": 6.6}